Computed geometry (gas phase, Å, at the energy minimum):

24
C12H11N
C -0.54 2.07 0.58
C -0.59 -3.87 -0.07
C 0.18 -1.66 0.78
C 0.30 -0.20 0.47
H -0.18 -2.20 -1.27
C -0.63 -2.42 -0.30
H -0.48 -6.10 0.32
C 0.50 2.53 -0.22
N -3.10 -1.54 -0.34
C 1.35 0.27 -0.32
C 1.45 1.61 -0.66
H 1.16 -2.12 0.83
C -0.52 -5.05 0.14
C 0.59 3.98 -0.61
H 0.17 4.62 0.16
H -1.47 0.38 1.53
H 0.03 4.16 -1.54
H 2.11 -0.43 -0.67
H -1.29 2.76 0.94
C -2.02 -1.94 -0.34
C -0.64 0.72 0.92
H -0.30 -1.81 1.75
H 1.62 4.28 -0.78
H 2.28 1.95 -1.27
SMILES: C#C[C@@H](C#N)Cc1ccc(C)cc1

20
C8H11N
C -0.67 -0.04 0.41
C 0.82 0.33 0.29
N 1.13 2.93 0.37
C -1.21 0.41 1.77
H -2.24 0.08 1.89
H -2.55 0.27 -0.58
H 1.26 -3.92 -1.18
H -1.44 1.62 -0.75
C -1.51 0.53 -0.72
C 1.00 1.78 0.34
C 1.32 -2.86 -1.13
H -0.63 -0.02 2.58
H 1.35 -0.09 1.14
H 2.54 0.10 -1.00
C 1.40 -1.66 -1.08
H -1.18 1.49 1.86
C 1.49 -0.21 -0.99
H -1.20 0.14 -1.69
H 1.02 0.24 -1.87
H -0.71 -1.13 0.36
SMILES: C#CC[C@@H](C#N)C(C)C

26
C10H15N
H 1.31 0.63 -0.92
H -2.30 0.15 -0.26
H -2.41 1.28 1.09
H 1.24 2.09 1.26
C -0.43 1.16 0.24
H 1.98 -1.95 -1.38
H 1.70 -3.08 -0.06
C -0.69 2.32 -0.72
C -1.78 0.53 0.62
C 0.43 0.13 -0.51
H -0.34 2.47 1.95
C -0.95 -3.18 -1.87
H -1.82 -3.54 -2.35
C 0.26 1.68 1.49
C 0.05 -2.78 -1.33
H -1.66 -0.29 1.33
C 2.09 -0.79 1.09
N 3.05 -0.57 1.69
H 0.11 -1.42 0.97
H -1.18 1.98 -1.63
H -1.33 3.07 -0.25
C 0.90 -1.09 0.29
H -0.15 -0.24 -1.36
H 0.40 0.90 2.24
H 0.25 2.80 -0.99
C 1.24 -2.28 -0.64
SMILES: C#CC[C@@H](C#N)CC(C)(C)C

21
C9H11N
H 2.00 0.59 -0.48
H -0.48 -0.70 -1.61
H -0.37 0.16 1.44
H -0.13 -2.24 1.00
C 1.10 0.87 0.06
H 0.42 2.13 -1.64
C 0.55 -0.20 0.97
H -0.89 1.68 -0.46
H 1.26 -0.40 1.78
C -3.14 -0.52 0.17
C -2.10 -0.91 -0.30
H 1.84 2.95 0.26
H 0.52 2.51 1.43
H -4.06 -0.17 0.56
C 1.46 -2.09 -0.32
C 0.24 -1.52 0.26
C -0.83 -1.39 -0.84
C 1.01 2.30 0.49
C 0.16 1.81 -0.65
H -0.98 -2.36 -1.32
N 2.42 -2.51 -0.80
SMILES: C#CC[C@@H](C#N)CC1CC1

19
C7H10N2
C -1.03 -0.30 0.02
C 1.45 -0.84 -0.11
H 1.10 -2.76 0.48
C -2.23 -0.08 -0.80
H 2.25 -1.07 -0.83
H -1.22 -1.17 0.65
H 0.31 0.22 -1.58
H 2.09 -1.96 1.48
H -1.70 1.09 1.53
H 1.75 0.09 0.39
C -0.79 0.89 0.97
C -0.03 3.08 -0.35
N 1.26 -1.86 0.91
H 0.26 3.95 -0.88
N -3.16 0.09 -1.45
C -0.37 2.10 0.26
C 0.17 -0.60 -0.89
H -0.03 0.60 1.69
H -0.07 -1.49 -1.48
SMILES: C#CC[C@@H](C#N)CCN

11
C5H4ClN
C 2.40 -0.20 0.27
C -0.97 0.33 -0.48
H -0.57 0.76 -1.40
C -0.97 1.37 0.56
C -0.15 -0.89 -0.06
N -0.96 2.17 1.38
H -0.57 -1.30 0.86
H -0.25 -1.64 -0.84
C 1.26 -0.54 0.13
Cl -2.64 -0.16 -0.83
H 3.42 0.09 0.40
SMILES: C#CC[C@@H](Cl)C#N